Enthalpies of homolysis, computed (isolated molecules, 298.15 K, from a machine-learned potential, ±0.6 kcal/mol)

CSc1cc(NCC2CCC(O)c3cncnc32)ccc1O

| bond | radicals formed | enthalpy of homolysis (kcal/mol) |
| --- | --- | --- |
| C-H | CSc1cc(NCC2CCC(O)c3cncnc32)c[c]c1O + [H] (hydrogen atom) | 114.2 |
| C-O | CSc1[c]ccc(NCC2CCC(O)c3cncnc32)c1 + [OH] (hydroxyl radical) | 112.8 |
| C-H | CSc1[c]c(NCC2CCC(O)c3cncnc32)ccc1O + [H] (hydrogen atom) | 112.2 |
| C-H | CSc1cc(NCC2CCC(O)c3cncnc32)[c]cc1O + [H] (hydrogen atom) | 112.2 |
| C-H | CSc1cc(NCC2CCC(O)c3cn[c]nc32)ccc1O + [H] (hydrogen atom) | 108.7 |
| C-H | CSc1cc(NCC2CCC(O)c3[c]ncnc32)ccc1O + [H] (hydrogen atom) | 107.2 |
| O-H | CSc1cc(NCC2CCC([O])c3cncnc32)ccc1O + [H] (hydrogen atom) | 106.5 |
| C-H | CSc1cc(NCC2C[CH]C(O)c3cncnc32)ccc1O + [H] (hydrogen atom) | 99.2 |
| C-N | CSc1c[c]ccc1O + [NH]CC1CCC(O)c2cncnc21 | 98.3 |
| C-H | CSc1cc(NCC2[CH]CC(O)c3cncnc32)ccc1O + [H] (hydrogen atom) | 96.4 |
| C-H | [CH2]Sc1cc(NCC2CCC(O)c3cncnc32)ccc1O + [H] (hydrogen atom) | 95.5 |
| C-S | C[S] + Oc1[c]cc(NCC2CCC(O)c3cncnc32)cc1 | 90.2 |
| C-H | CSc1cc(N[CH]C2CCC(O)c3cncnc32)ccc1O + [H] (hydrogen atom) | 89.1 |
| C-H | CSc1cc(NC[C]2CCC(O)c3cncnc32)ccc1O + [H] (hydrogen atom) | 84.2 |
| C-O | CSc1cc(NCC2CC[CH]c3cncnc32)ccc1O + [OH] (hydroxyl radical) | 82.1 |
| N-H | CSc1cc([N]CC2CCC(O)c3cncnc32)ccc1O + [H] (hydrogen atom) | 81.9 |
| C-H | CSc1cc(NCC2CC[C](O)c3cncnc32)ccc1O + [H] (hydrogen atom) | 80.4 |
| O-H | CSc1cc(NCC2CCC(O)c3cncnc32)ccc1[O] + [H] (hydrogen atom) | 80.0 |
| C-N | CSc1cc([NH])ccc1O + [CH2]C1CCC(O)c2cncnc21 | 72.2 |
| C-C | [CH2]Nc1ccc(O)c(SC)c1 + OC1CC[CH]c2ncncc21 | 69.6 |
| C-S | [CH3] (methyl radical) + Oc1ccc(NCC2CCC(O)c3cncnc32)cc1[S] | 60.3 |

Cc1ccc(C2NC2B(O)O)cc1

| bond | radicals formed | enthalpy of homolysis (kcal/mol) |
| --- | --- | --- |
| B-O | Cc1ccc(C2NC2[B]O)cc1 + [OH] (hydroxyl radical) | 150.0 |
| O-H | Cc1ccc(C2NC2B([O])O)cc1 + [H] (hydrogen atom) | 115.9 |
| C-H | Cc1[c]cc(C2NC2B(O)O)cc1 + [H] (hydrogen atom) | 112.9 |
| C-B | Cc1ccc(C2[CH]N2)cc1 + O[B]O | 112.2 |
| C-H | Cc1c[c]c(C2NC2B(O)O)cc1 + [H] (hydrogen atom) | 111.7 |
| C-C | Cc1cc[c]cc1 + OB(O)C1[CH]N1 | 110.3 |
| C-C | [CH3] (methyl radical) + OB(O)C1NC1c1cc[c]cc1 | 103.8 |
| C-H | Cc1ccc(C2N[C]2B(O)O)cc1 + [H] (hydrogen atom) | 98.6 |
| C-H | Cc1ccc([C]2NC2B(O)O)cc1 + [H] (hydrogen atom) | 96.3 |
| N-H | Cc1ccc(C2[N]C2B(O)O)cc1 + [H] (hydrogen atom) | 95.7 |
| C-H | [CH2]c1ccc(C2NC2B(O)O)cc1 + [H] (hydrogen atom) | 89.7 |

Nc1ccc(C(=O)O)nc1

| bond | radicals formed | enthalpy of homolysis (kcal/mol) |
| --- | --- | --- |
| C-H | Nc1c[c]c(C(=O)O)nc1 + [H] (hydrogen atom) | 115.4 |
| C-H | Nc1[c]cc(C(=O)O)nc1 + [H] (hydrogen atom) | 113.2 |
| C-O | Nc1ccc([C]=O)nc1 + [OH] (hydroxyl radical) | 112.3 |
| O-H | Nc1ccc(C([O])=O)nc1 + [H] (hydrogen atom) | 112.2 |
| C-H | Nc1[c]nc(C(=O)O)cc1 + [H] (hydrogen atom) | 108.3 |
| C-N | [NH2] (amino radical) + O=C(O)c1cc[c]cn1 | 106.6 |
| C-C | Nc1cc[c]nc1 + O=[C]O | 105.2 |
| N-H | [NH]c1ccc(C(=O)O)nc1 + [H] (hydrogen atom) | 93.4 |